## Bond dissociation enthalpy by substituent (calculated, isolated molecules, 298.15 K, ±0.03 eV)

{"substituent": "amino", "molecule": "CC(=O)Oc1c[nH]c2cc(N)ccc12", "product": "CC(=O)OC1=C[N]c2cc(N)ccc21 + [H]", "bond_dissociation_enthalpy_ev": 3.706}
{"substituent": "cyclopropyl", "molecule": "CC(=O)Oc1c[nH]c2cc(C3CC3)ccc12", "product": "CC(=O)OC1=C[N]c2cc(C3CC3)ccc21 + [H]", "bond_dissociation_enthalpy_ev": 3.795}
{"substituent": "ethyl", "molecule": "CCc1ccc2c(OC(C)=O)c[nH]c2c1", "product": "CCc1ccc2c(c1)[N]C=C2OC(C)=O + [H]", "bond_dissociation_enthalpy_ev": 3.820}
{"substituent": "tert-butyl", "molecule": "CC(=O)Oc1c[nH]c2cc(C(C)(C)C)ccc12", "product": "CC(=O)OC1=C[N]c2cc(C(C)(C)C)ccc21 + [H]", "bond_dissociation_enthalpy_ev": 3.822}
{"substituent": "acetoxy", "molecule": "CC(=O)Oc1ccc2c(OC(C)=O)c[nH]c2c1", "product": "CC(=O)OC1=C[N]c2cc(OC(C)=O)ccc21 + [H]", "bond_dissociation_enthalpy_ev": 3.836}

{"substituent": "acetyl", "molecule": "CC(=O)CC(O)c1ccc(F)cc1", "product": "CC(=O)[CH]C(O)c1ccc(F)cc1 + [H]", "bond_dissociation_enthalpy_ev": 4.112}
{"substituent": "carbamoyl", "molecule": "NC(=O)CC(O)c1ccc(F)cc1", "product": "NC(=O)[CH]C(O)c1ccc(F)cc1 + [H]", "bond_dissociation_enthalpy_ev": 4.210}
{"substituent": "trimethylsilyl", "molecule": "C[Si](C)(C)CC(O)c1ccc(F)cc1", "product": "C[Si](C)(C)[CH]C(O)c1ccc(F)cc1 + [H]", "bond_dissociation_enthalpy_ev": 4.276}
{"substituent": "methylsulfonyl", "molecule": "CS(=O)(=O)CC(O)c1ccc(F)cc1", "product": "CS(=O)(=O)[CH]C(O)c1ccc(F)cc1 + [H]", "bond_dissociation_enthalpy_ev": 4.429}
{"substituent": "H", "molecule": "CC(O)c1ccc(F)cc1", "product": "[CH2]C(O)c1ccc(F)cc1 + [H]", "bond_dissociation_enthalpy_ev": 4.476}